## Computed conformers (gas phase, atoms numbered as in the SMILES, hydrogens last, ±0.4 kJ/mol)

### CCCNC(=O)NCC#N

conformer  shape                                                                                     energy above the lowest (kJ/mol)
1          C1-C2-C3-N4 -179°; C2-C3-N4-C5 77°; C3-N4-C5-O6 9°; N4-C5-N7-C8 -168°; C5-N7-C8-C9 82°    0.00
2          C1-C2-C3-N4 -62°; C2-C3-N4-C5 97°; C3-N4-C5-O6 8°; N4-C5-N7-C8 -167°; C5-N7-C8-C9 80°     1.00
3          C1-C2-C3-N4 -178°; C2-C3-N4-C5 77°; C3-N4-C5-O6 9°; N4-C5-N7-C8 -170°; C5-N7-C8-C9 -174°  1.51
4          C1-C2-C3-N4 -63°; C2-C3-N4-C5 -83°; C3-N4-C5-O6 5°; N4-C5-N7-C8 -167°; C5-N7-C8-C9 82°    1.69
5          C1-C2-C3-N4 62°; C2-C3-N4-C5 76°; C3-N4-C5-O6 10°; N4-C5-N7-C8 -169°; C5-N7-C8-C9 -172°   2.03

### NCOc1cccc(Br)c1

conformer  shape                                                  energy above the lowest (kJ/mol)
1          H11-N1-C2-O3 60°; N1-C2-O3-C4 -179°; C2-O3-C4-C5 179°  0.00
2          H11-N1-C2-O3 -60°; N1-C2-O3-C4 180°; C2-O3-C4-C5 0°    0.50
3          H11-N1-C2-O3 58°; N1-C2-O3-C4 73°; C2-O3-C4-C5 -174°   0.57
4          H11-N1-C2-O3 63°; N1-C2-O3-C4 -73°; C2-O3-C4-C5 -8°    1.19
5          H11-N1-C2-O3 -159°; N1-C2-O3-C4 74°; C2-O3-C4-C5 173°  12.28

### O=C(c1cccc(NO)c1)c1ccc2cccnc2c1

conformer  shape                                                                      energy above the lowest (kJ/mol)
1          O1-C2-C3-C4 -148°; C6-C7-N8-O9 29°; C7-N8-O9-H25 -124°; O1-C2-C11-C12 26°  0.00
2          O1-C2-C3-C4 28°; C6-C7-N8-O9 26°; C7-N8-O9-H25 -123°; O1-C2-C11-C12 27°    1.21
3          O1-C2-C3-C4 30°; C6-C7-N8-O9 156°; C7-N8-O9-H25 123°; O1-C2-C11-C12 26°    1.63
4          O1-C2-C3-C4 -148°; C6-C7-N8-O9 156°; C7-N8-O9-H25 120°; O1-C2-C11-C12 26°  1.69

### Sc1ccc(S)nc1

conformer  shape                                  energy above the lowest (kJ/mol)
1          H9-S1-C2-C3 -180°; C4-C5-S6-H12 -179°  0.00
2          H9-S1-C2-C3 -70°; C4-C5-S6-H12 -179°   0.63
3          H9-S1-C2-C3 108°; C4-C5-S6-H12 180°    0.84
4          H9-S1-C2-C3 -166°; C4-C5-S6-H12 1°     4.04
5          H9-S1-C2-C3 27°; C4-C5-S6-H12 0°       5.42